Geometry and vibrations (calculated, gas phase, Å, at the energy minimum)

**c1ccc([C@@H]2C=C[C@H](C3CCC3)C=C2)cc1, C16H18**

34
c1ccc([C@@H]2C=C[C@H](C3CCC3)C=C2)cc1 C16H18
C 3.1569 -2.1264 -2.7762
C 2.9319 -1.1028 -1.8592
C 1.6712 -0.9283 -1.3049
C 0.6167 -1.7719 -1.6566
C -0.7566 -1.5689 -1.0397
C -1.3131 -0.2240 -1.4140
C -1.6646 0.7093 -0.5292
C -1.5493 0.5450 0.9553
C -0.6564 1.6295 1.5501
C -0.5853 1.7821 3.0864
C -0.5076 3.3105 2.8798
C -1.1188 3.1024 1.4769
C -1.0520 -0.8172 1.3315
C -0.7003 -1.7539 0.4506
C 0.8501 -2.7919 -2.5742
C 2.1133 -2.9705 -3.1328
H 4.1382 -2.2637 -3.2078
H 3.7403 -0.4425 -1.5770
H 1.4950 -0.1339 -0.5906
H -1.4059 -2.3437 -1.4621
H -1.4059 -0.0219 -2.4746
H -2.0439 1.6606 -0.8850
H -2.5435 0.6884 1.4005
H 0.3518 1.5343 1.1385
H -1.5356 1.4967 3.5415
H 0.2270 1.2894 3.6160
H -1.0419 3.9477 3.5802
H 0.5264 3.6447 2.8111
H -2.2082 3.1610 1.5126
H -0.7543 3.7174 0.6572
H -0.9651 -1.0274 2.3916
H -0.3290 -2.7097 0.8010
H 0.0387 -3.4522 -2.8536
H 2.2799 -3.7681 -3.8433

Frequencies (harmonic, cm-1): 20, 21, 64, 98, 107, 149, 162, 252, 273, 273, 357, 374, 410, 444, 463, 553, 571, 580, 594, 628, 671, 709, 723, 747, 776, 790, 817, 858, 874, 902, 912, 922, 926, 938, 960, 973, 987, 997, 1000, 1004, 1006, 1008, 1019, 1050, 1064, 1099, 1115, 1121, 1158, 1172, 1186, 1197, 1202, 1217, 1222, 1230, 1257, 1261, 1262, 1269, 1291, 1298, 1339, 1346, 1366, 1367, 1375, 1409, 1444, 1482, 1488, 1490, 1517, 1529, 1633, 1651, 1682, 1729, 2971, 3004, 3039, 3046, 3052, 3068, 3113, 3116, 3131, 3147, 3147, 3168, 3168, 3170, 3172, 3185, 3194, 3206
Zero-point energy: 185.2 kcal/mol
Entropy at 298.15 K (vibrations below 60 cm^-1 counted as 60): 487.7 J/(mol K)
Rotational constants (GHz): 1.200, 0.271, 0.250

**c1csc([C@@H]2C=C[C@@H]([C@H]3CO3)C=C2)c1, C12H12OS**

26
c1csc([C@@H]2C=C[C@@H]([C@H]3CO3)C=C2)c1 C12H12OS
C -2.9992 0.8375 3.2931
C -2.1398 -0.1049 3.7784
S -0.9139 -0.4890 2.6455
C -1.5428 0.6222 1.4897
C -0.8990 0.7846 0.1365
C -1.1016 -0.4444 -0.7076
C -0.1085 -1.1417 -1.2577
C 1.3385 -0.7711 -1.1344
C 1.9393 -0.5553 -2.5051
C 3.3229 -0.9241 -2.7927
O 2.2358 -1.7362 -3.2501
C 1.5455 0.4473 -0.2859
C 0.5541 1.1465 0.2656
C -2.6532 1.2540 1.9771
H -3.8405 1.2198 3.8497
H -2.1580 -0.5895 4.7397
H -1.4265 1.6217 -0.3350
H -2.1269 -0.7678 -0.8395
H -0.3305 -2.0237 -1.8458
H 1.8852 -1.6145 -0.6969
H 1.4827 0.2355 -3.0920
H 3.9204 -1.3679 -2.0054
H 3.8676 -0.4110 -3.5740
H 2.5701 0.7650 -0.1321
H 0.7796 2.0163 0.8705
H -3.2012 1.9912 1.4085

Frequencies (harmonic, cm-1): 22, 25, 68, 92, 104, 179, 227, 274, 301, 383, 404, 430, 498, 534, 578, 586, 604, 654, 662, 710, 749, 761, 804, 840, 858, 866, 876, 903, 913, 922, 955, 990, 1000, 1005, 1029, 1060, 1094, 1098, 1123, 1140, 1162, 1181, 1182, 1190, 1222, 1225, 1269, 1285, 1304, 1338, 1359, 1396, 1404, 1439, 1445, 1480, 1532, 1575, 1684, 1731, 3004, 3007, 3109, 3129, 3153, 3159, 3175, 3180, 3204, 3205, 3223, 3253
Zero-point energy: 130.8 kcal/mol
Entropy at 298.15 K (vibrations below 60 cm^-1 counted as 60): 463.1 J/(mol K)
Rotational constants (GHz): 2.086, 0.283, 0.279